**Conformers (calculated, isolated molecules, atoms numbered as in the SMILES, hydrogens last, ±0.004 eV)**

**CC(=O)[C@H]1CC[C@@H]2CCCC[C@@H]2CS1**

{"conformer": "1", "shape": "C1-C2-C4-C5 151°; C6 on C7 axial; C13 on C12 equatorial", "delta_e_ev": 0.000}
{"conformer": "2", "shape": "C1-C2-C4-C5 165°; C6 on C7 axial; C13 on C12 equatorial", "delta_e_ev": 0.036}
{"conformer": "3", "shape": "C1-C2-C4-C5 -65°; C6 on C7 axial; C13 on C12 equatorial", "delta_e_ev": 0.061}
{"conformer": "4", "shape": "C1-C2-C4-C5 -57°; C6 on C7 axial; C13 on C12 equatorial", "delta_e_ev": 0.085}
{"conformer": "5", "shape": "C1-C2-C4-C5 159°; C6 on C7 equatorial; C13 on C12 axial", "delta_e_ev": 0.169}

**COc1cc(N(C)CC=O)c(/C=C/C#N)s1**

{"conformer": "1", "shape": "C1-O2-C3-C4 -1°; C4-C5-N6-C7 -109°; C5-N6-C8-C9 59°; N6-C8-C9-O10 -148°; C5-C11-C12-C13 -173°", "delta_e_ev": 0.000}
{"conformer": "2", "shape": "C1-O2-C3-C4 -177°; C4-C5-N6-C7 -109°; C5-N6-C8-C9 60°; N6-C8-C9-O10 -155°; C5-C11-C12-C13 -173°", "delta_e_ev": 0.036}
{"conformer": "3", "shape": "C1-O2-C3-C4 0°; C4-C5-N6-C7 -21°; C5-N6-C8-C9 -73°; N6-C8-C9-O10 -139°; C5-C11-C12-C13 173°", "delta_e_ev": 0.062}
{"conformer": "4", "shape": "C1-O2-C3-C4 0°; C4-C5-N6-C7 -100°; C5-N6-C8-C9 158°; N6-C8-C9-O10 2°; C5-C11-C12-C13 -173°", "delta_e_ev": 0.071}
{"conformer": "5", "shape": "C1-O2-C3-C4 177°; C4-C5-N6-C7 -19°; C5-N6-C8-C9 -73°; N6-C8-C9-O10 -142°; C5-C11-C12-C13 174°", "delta_e_ev": 0.076}

**COc1cc(N(C)CC=O)c(/C=C\C#N)s1**

{"conformer": "1", "shape": "C1-O2-C3-C4 178°; C4-C5-N6-C7 108°; C5-N6-C8-C9 -60°; N6-C8-C9-O10 156°; C5-C11-C12-C13 174°", "delta_e_ev": 0.000}
{"conformer": "2", "shape": "C1-O2-C3-C4 1°; C4-C5-N6-C7 -20°; C5-N6-C8-C9 -74°; N6-C8-C9-O10 2°; C5-C11-C12-C13 -21°", "delta_e_ev": 0.058}
{"conformer": "3", "shape": "C1-O2-C3-C4 3°; C4-C5-N6-C7 125°; C5-N6-C8-C9 -61°; N6-C8-C9-O10 143°; C5-C11-C12-C13 -26°", "delta_e_ev": 0.073}
{"conformer": "4", "shape": "C1-O2-C3-C4 -179°; C4-C5-N6-C7 -126°; C5-N6-C8-C9 62°; N6-C8-C9-O10 -148°; C5-C11-C12-C13 24°", "delta_e_ev": 0.114}
{"conformer": "5", "shape": "C1-O2-C3-C4 -178°; C4-C5-N6-C7 -9°; C5-N6-C8-C9 158°; N6-C8-C9-O10 156°; C5-C11-C12-C13 -28°", "delta_e_ev": 0.141}

**CC(=O)C[C@H]1C=C1c1cccs1**

{"conformer": "1", "shape": "C1-C2-C4-C5 -174°; C2-C4-C5-C6 -150°; C6-C7-C8-C9 -178°", "delta_e_ev": 0.000}
{"conformer": "2", "shape": "C1-C2-C4-C5 -91°; C2-C4-C5-C6 -156°; C6-C7-C8-C9 169°", "delta_e_ev": 0.057}
{"conformer": "3", "shape": "C1-C2-C4-C5 -84°; C2-C4-C5-C6 88°; C6-C7-C8-C9 -177°", "delta_e_ev": 0.073}
{"conformer": "4", "shape": "C1-C2-C4-C5 -175°; C2-C4-C5-C6 87°; C6-C7-C8-C9 -178°", "delta_e_ev": 0.074}

**OC(O)[C@H]1CC[C@H]2CCC[C@H]21**

{"conformer": "1", "shape": "H12-O1-C2-O3 -64°; O1-C2-O3-H14 -56°; O1-C2-C4-C5 60°", "delta_e_ev": 0.000}
{"conformer": "2", "shape": "H12-O1-C2-O3 57°; O1-C2-O3-H14 63°; O1-C2-C4-C5 62°", "delta_e_ev": 0.004}
{"conformer": "3", "shape": "H12-O1-C2-O3 -67°; O1-C2-O3-H14 -55°; O1-C2-C4-C5 -173°", "delta_e_ev": 0.074}
{"conformer": "4", "shape": "H12-O1-C2-O3 55°; O1-C2-O3-H14 65°; O1-C2-C4-C5 -49°", "delta_e_ev": 0.077}
{"conformer": "5", "shape": "H12-O1-C2-O3 75°; O1-C2-O3-H14 -73°; O1-C2-C4-C5 62°", "delta_e_ev": 0.116}

**OC(O)[C@H]1CC[C@H]2CCC[C@@H]21**

{"conformer": "1", "shape": "H12-O1-C2-O3 56°; O1-C2-O3-H14 65°; O1-C2-C4-C5 62°", "delta_e_ev": 0.000}
{"conformer": "2", "shape": "H12-O1-C2-O3 -65°; O1-C2-O3-H14 -55°; O1-C2-C4-C5 59°", "delta_e_ev": 0.005}
{"conformer": "3", "shape": "H12-O1-C2-O3 -56°; O1-C2-O3-H14 -70°; O1-C2-C4-C5 -63°", "delta_e_ev": 0.012}
{"conformer": "4", "shape": "H12-O1-C2-O3 -62°; O1-C2-O3-H14 -56°; O1-C2-C4-C5 -60°", "delta_e_ev": 0.029}
{"conformer": "5", "shape": "H12-O1-C2-O3 88°; O1-C2-O3-H14 -74°; O1-C2-C4-C5 -174°", "delta_e_ev": 0.124}